Geometry and vibrations, calculated (gas phase, Å, at the energy minimum)

CC(O)(O)CC=O, C4H8O3

Vibrational wavenumbers, cm⁻¹: 101, 115, 217, 244, 285, 326, 359, 428, 477, 518, 669, 685, 757, 857, 921, 959, 982, 1021, 1106, 1166, 1183, 1274, 1355, 1370, 1410, 1430, 1446, 1477, 1494, 1508, 1771, 2952, 3046, 3052, 3103, 3134, 3147, 3705, 3825
Zero-point energy: 322.2 kJ/mol
Entropy at 298.15 K (vibrations below 60 cm^-1 counted as 60): 357.8 J/(mol K)
Rotational constants (GHz): 4.568, 1.982, 1.888

15
CC(O)(O)CC=O C4H8O3
H -0.441 -0.317 1.694
H -0.897 2.028 0.702
H 0.432 -2.561 1.582
H -0.539 2.298 -1.013
H 0.802 -0.861 -1.513
C 0.283 -0.460 0.891
C -0.165 0.305 -0.350
O 0.694 0.097 -1.434
C -0.205 1.798 -0.105
H 1.238 -0.060 1.242
O -1.460 -0.197 -0.630
H 0.786 2.169 0.145
O 0.707 -2.452 -0.395
C 0.478 -1.937 0.675
H -1.712 0.151 -1.490

CC(O)(O)CCCl, C4H9ClO2

Vibrational wavenumbers, cm⁻¹: 56, 155, 240, 250, 255, 304, 372, 420, 441, 461, 554, 584, 675, 758, 894, 921, 962, 988, 1067, 1101, 1134, 1165, 1237, 1276, 1343, 1360, 1366, 1417, 1457, 1470, 1486, 1496, 1506, 3048, 3052, 3107, 3114, 3134, 3148, 3179, 3769, 3826
Zero-point energy: 350.2 kJ/mol
Entropy at 298.15 K (vibrations below 60 cm^-1 counted as 60): 370.2 J/(mol K)
Rotational constants (GHz): 3.992, 1.287, 1.213

16
CC(O)(O)CCCl C4H9ClO2
Cl -0.469 -2.248 -1.819
H 1.921 1.358 0.638
H 0.710 -1.822 0.137
C 0.249 0.009 0.562
H 0.796 0.374 -1.476
H -0.570 1.327 -0.897
C 1.012 1.152 1.199
O -0.981 -0.213 1.227
H 0.392 2.045 1.231
H -1.997 -0.729 -0.895
O 1.079 -1.117 0.680
C -1.126 -0.599 -1.526
H -0.766 -0.512 2.114
H 1.293 0.874 2.214
H -1.424 -0.231 -2.502
C -0.119 0.332 -0.886

CC(O)(O)CCO, C4H10O3

Vibrational wavenumbers, cm⁻¹: 77, 200, 240, 249, 286, 294, 314, 379, 442, 449, 517, 596, 632, 767, 871, 935, 953, 989, 1034, 1087, 1114, 1148, 1189, 1245, 1277, 1322, 1356, 1384, 1417, 1451, 1467, 1484, 1495, 1511, 1526, 3036, 3049, 3061, 3095, 3115, 3131, 3145, 3723, 3830, 3862
Zero-point energy: 387.2 kJ/mol
Entropy at 298.15 K (vibrations below 60 cm^-1 counted as 60): 363.0 J/(mol K)
Rotational constants (GHz): 4.304, 1.863, 1.769

17
CC(O)(O)CCO C4H10O3
H 0.458 1.523 2.239
H -1.749 0.254 -0.215
H 0.472 2.051 0.541
H -1.617 2.331 1.397
C 0.060 1.325 1.242
O -1.388 -0.470 -0.743
H 1.523 -0.169 0.877
H -0.008 -0.803 1.488
H 0.148 0.491 -2.303
H 1.618 -1.767 -1.056
H 0.169 -2.549 -0.386
C 0.438 -0.074 0.810
O 0.539 0.612 -1.434
C 0.531 -1.769 -1.052
H 0.170 -1.982 -2.057
O -1.370 1.416 1.264
C 0.008 -0.417 -0.613